Calculated isomers (gas phase, 298.15 K, ±0.009 eV)

**C10H18Si**

{"isomer": "C=C(/C=C/[Si](C)(C)C)C1CC1", "delta_h_relative_to_the_lowest_isomer_listed_ev": 0.000}
{"isomer": "C=C(/C=C\\[Si](C)(C)C)C1CC1", "delta_h_relative_to_the_lowest_isomer_listed_ev": 0.214}

**C7H11NO2**

{"isomer": "COC(=O)[C@@H]1C[N@@]1C1CC1", "delta_h_relative_to_the_lowest_isomer_listed_ev": 0.000}
{"isomer": "COC(=O)[C@@H]1C[N@]1C1CC1", "delta_h_relative_to_the_lowest_isomer_listed_ev": 0.011}